**Enthalpies of homolysis of O=C(O)CCCCS, calculated (isolated molecules, 298.15 K, machine-learned potential, ±0.5 kcal/mol)**

bond,radicals formed,enthalpy of homolysis (kcal/mol)
C-O,O=[C]CCCCS + [OH],109.6
C-C,O=[C]O + [CH2]CCCS,93.2
C-C,[CH2]C(=O)O + [CH2]CCS,86.1
C-C,[CH2]CC(=O)O + [CH2]CS,88.6
C-C,[CH2]CCC(=O)O + [CH2]S,83.4
C-S,[CH2]CCCC(=O)O + [SH],74.8
O-H,[O]C(=O)CCCCS + [H],109.7
C-H,O=C(O)[CH]CCCS + [H],94.1
C-H,O=C(O)C[CH]CCS + [H],99.2
C-H,O=C(O)CC[CH]CS + [H],97.8
C-H,O=C(O)CCC[CH]S + [H],94.3
S-H,O=C(O)CCCC[S] + [H],86.7